Isomers (computed, gas phase, 298.15 K):

C14H16O3 (±0.3 kcal/mol)

isomer	relative enthalpy (kcal/mol)
CC(=O)C/C(O)=C/C(=O)CCc1ccccc1	0.0
CC(=O)C/C(O)=C\C(=O)CCc1ccccc1	6.6

C10H10N2O5 (±0.7 kcal/mol)

isomer	relative enthalpy (kcal/mol)
CC(=O)Oc1cccc(C(=O)NC[N+](=O)[O-])c1	0.1
O=N[C@H](CC(=O)O)Cc1ccc([N+](=O)[O-])cc1	52.9
CC(=O)OCC(=O)Nc1cccc([N+](=O)[O-])c1	0.0

C12H22 (±0.2 kcal/mol)

isomer	relative enthalpy (kcal/mol)
CC(C)(C)[C@H]1C[C@H]2CCC[C@@H]1C2	3.8
CC(C)(C)[C@H]1C[C@@H]2CCC[C@H]1C2	0.0

C15H20O2 (±0.7 kcal/mol)

isomer	relative enthalpy (kcal/mol)
C=C[C@H](O/C=C/C(C)(C)C)Oc1ccccc1	0.0
C=C[C@H](CCO)OC/C=C/Cc1ccccc1	2.9

C11H22F3N3 (±0.3 kcal/mol)

isomer	relative enthalpy (kcal/mol)
CC(C)(C)CC[C@H]1CC[C@@]1(N)N(N)C(F)(F)F	4.0
CC(C)(C)CC[C@H]1CC[C@]1(N)N(N)C(F)(F)F	0.0

C12H15N (±0.2 kcal/mol)

isomer	relative enthalpy (kcal/mol)
C[C@H]1CCC=C[C@H]1c1ccncc1	1.1
C[C@H]1CCC=C[C@@H]1c1ccncc1	0.0